Computed vibrations (gas phase, harmonic):

**C=CCN(C=O)Cc1ccc(C#N)cc1, C12H12N2O**

Frequencies (harmonic, cm-1): 19, 33, 57, 66, 88, 127, 136, 183, 236, 249, 316, 356, 370, 406, 408, 422, 428, 523, 548, 574, 601, 654, 703, 733, 762, 827, 860, 868, 897, 933, 954, 969, 978, 995, 1003, 1022, 1027, 1042, 1127, 1154, 1193, 1199, 1218, 1236, 1256, 1301, 1316, 1326, 1351, 1369, 1390, 1425, 1444, 1462, 1469, 1483, 1490, 1547, 1614, 1660, 1694, 1742, 2280, 2992, 3024, 3069, 3082, 3132, 3142, 3160, 3178, 3190, 3208, 3210, 3239
Zero-point energy: 135.5 kcal/mol
Entropy at 298.15 K (vibrations below 60 cm^-1 counted as 60): 501.7 J/(mol K)
Rotational constants (GHz): 1.011, 0.340, 0.273

**C#C[C@@H]1C[C@@H](S)C(=O)O1, C6H6O2S**

Frequencies (harmonic, cm-1): 76, 107, 134, 194, 237, 263, 305, 433, 502, 538, 606, 654, 671, 686, 696, 785, 853, 904, 930, 1014, 1050, 1065, 1083, 1199, 1215, 1256, 1272, 1325, 1355, 1391, 1495, 1850, 2188, 2700, 3067, 3080, 3134, 3140, 3461
Zero-point energy: 67.1 kcal/mol
Entropy at 298.15 K (vibrations below 60 cm^-1 counted as 60): 387.3 J/(mol K)
Rotational constants (GHz): 2.579, 0.970, 0.779

**C#C[C@@H]1C[C@H](S)C(=O)O1, C6H6O2S**

Frequencies (harmonic, cm-1): 66, 95, 148, 174, 236, 252, 318, 444, 450, 512, 586, 628, 656, 691, 716, 788, 862, 904, 966, 1003, 1063, 1069, 1118, 1180, 1204, 1232, 1315, 1328, 1350, 1394, 1501, 1854, 2189, 2694, 3050, 3055, 3081, 3148, 3462
Zero-point energy: 66.9 kcal/mol
Entropy at 298.15 K (vibrations below 60 cm^-1 counted as 60): 390.6 J/(mol K)
Rotational constants (GHz): 2.748, 0.895, 0.730